Vibrations, computed (isolated molecules, harmonic):

**C=CCC[C@@H](C)O, C6H12O**

Harmonic vibrations (cm^-1): 58, 95, 144, 222, 232, 298, 341, 389, 427, 473, 507, 660, 795, 850, 921, 938, 952, 962, 1026, 1042, 1059, 1084, 1163, 1176, 1248, 1255, 1295, 1318, 1349, 1355, 1402, 1410, 1442, 1459, 1479, 1493, 1500, 1508, 1690, 3009, 3027, 3037, 3045, 3074, 3086, 3123, 3133, 3135, 3140, 3231, 3827
Zero-point energy: 107.1 kcal/mol
Entropy at 298.15 K (vibrations below 60 cm^-1 counted as 60): 376.4 J/(mol K)
Rotational constants (GHz): 4.639, 1.553, 1.364

**CC(=O)[C@@H](C)CCC(C)(C)C, C10H20O**

Harmonic vibrations (cm^-1): 22, 37, 60, 121, 122, 146, 200, 228, 234, 258, 268, 273, 284, 307, 337, 356, 410, 420, 464, 501, 601, 604, 730, 764, 798, 922, 936, 950, 952, 959, 965, 967, 1008, 1033, 1045, 1066, 1104, 1124, 1145, 1178, 1219, 1244, 1290, 1292, 1301, 1348, 1355, 1383, 1398, 1401, 1402, 1410, 1413, 1430, 1472, 1478, 1484, 1486, 1491, 1493, 1494, 1504, 1510, 1514, 1515, 1525, 1772, 2999, 3020, 3024, 3026, 3030, 3036, 3039, 3040, 3049, 3095, 3096, 3098, 3100, 3104, 3108, 3108, 3112, 3113, 3122, 3161
Zero-point energy: 177.3 kcal/mol
Entropy at 298.15 K (vibrations below 60 cm^-1 counted as 60): 488.7 J/(mol K)
Rotational constants (GHz): 1.797, 0.547, 0.502

**CC(=O)CC[C@@H](C)C(C)=O, C8H14O2**

Harmonic vibrations (cm^-1): 62, 67, 93, 100, 129, 150, 178, 201, 239, 265, 320, 350, 422, 459, 476, 590, 599, 637, 737, 775, 822, 906, 932, 963, 978, 1008, 1028, 1048, 1085, 1134, 1144, 1197, 1204, 1227, 1254, 1322, 1365, 1385, 1389, 1407, 1414, 1416, 1460, 1467, 1474, 1482, 1485, 1487, 1498, 1513, 1758, 1771, 3031, 3040, 3042, 3044, 3046, 3057, 3092, 3104, 3116, 3117, 3118, 3136, 3164, 3165
Zero-point energy: 130.3 kcal/mol
Entropy at 298.15 K (vibrations below 60 cm^-1 counted as 60): 450.9 J/(mol K)
Rotational constants (GHz): 1.731, 1.084, 0.936

**CC(=O)CC[C@@H](C)C(C)C, C9H18O**

Harmonic vibrations (cm^-1): 33, 47, 65, 93, 123, 205, 211, 222, 250, 256, 274, 305, 344, 403, 434, 468, 481, 548, 615, 744, 765, 829, 899, 912, 929, 950, 970, 979, 1011, 1046, 1050, 1073, 1132, 1152, 1193, 1200, 1221, 1232, 1272, 1326, 1338, 1370, 1380, 1390, 1405, 1406, 1413, 1417, 1427, 1459, 1474, 1481, 1487, 1490, 1503, 1506, 1510, 1515, 1517, 1775, 3007, 3018, 3023, 3030, 3032, 3034, 3041, 3044, 3065, 3098, 3102, 3103, 3105, 3108, 3111, 3112, 3113, 3162
Zero-point energy: 159.9 kcal/mol
Entropy at 298.15 K (vibrations below 60 cm^-1 counted as 60): 464.5 J/(mol K)
Rotational constants (GHz): 2.152, 0.728, 0.629

**CC(=O)CC[C@@H](C)CO, C7H14O2**

Harmonic vibrations (cm^-1): 50, 70, 104, 155, 178, 216, 228, 248, 290, 328, 389, 458, 494, 544, 594, 623, 744, 796, 852, 904, 946, 955, 974, 1027, 1036, 1074, 1117, 1140, 1169, 1193, 1228, 1254, 1272, 1331, 1372, 1387, 1394, 1403, 1411, 1420, 1447, 1452, 1473, 1487, 1492, 1499, 1513, 1515, 1767, 2988, 3002, 3019, 3037, 3044, 3046, 3058, 3077, 3088, 3110, 3117, 3123, 3166, 3753
Zero-point energy: 128.1 kcal/mol
Entropy at 298.15 K (vibrations below 60 cm^-1 counted as 60): 422.1 J/(mol K)
Rotational constants (GHz): 2.725, 1.022, 0.861